# Bonds broken and formed (calculated, gas phase, 298.15 K, bond dissociation enthalpies in kcal/mol, ±0.5 kcal/mol)

CCC(O)Cc1ccccc1 + N → NO + CCCCc1ccccc1: ΔH 41.8 kcal/mol
  broken: O-C in CCC(O)Cc1ccccc1 97.5, N-H in N 107.2
  formed: O-N in NO 63.6, C-H in CCCCc1ccccc1 99.3

O=[N+]([O-])c1cnc(Br)nc1 + [H][H] → Br + O=[N+]([O-])c1cncnc1: ΔH -15.4 kcal/mol
  broken: Br-C in O=[N+]([O-])c1cnc(Br)nc1 77.9, H-H in [H][H] 104.1
  formed: Br-H in Br 87.2, C-H in O=[N+]([O-])c1cncnc1 110.2